**Bond dissociation enthalpies (computed, isolated molecules, 298.15 K, ±2 kJ/mol)**

**NC1C2CCCC12**

bond	radicals formed	bond dissociation enthalpy (kJ/mol)
C-N	amino radical, [NH2] + [CH]1C2CCCC12	391.9
N-H	[NH]C1C2CCCC12 + hydrogen atom, [H]	397.3
C-H	NC1C2[CH]CCC12 + hydrogen atom, [H]	402.6
C-H	NC1C2C[CH]CC12 + hydrogen atom, [H]	406.4
C-H	N[C]1C2CCCC12 + hydrogen atom, [H]	409.3
C-H	NC1[C]2CCCC21 + hydrogen atom, [H]	458.4

**Nc1ccc(C2C3CCCC32)cc1**

bond	radicals formed	bond dissociation enthalpy (kJ/mol)
N-H	[NH]c1ccc(C2C3CCCC32)cc1 + hydrogen atom, [H]	371.6
C-H	Nc1ccc([C]2C3CCCC23)cc1 + hydrogen atom, [H]	400.4
C-H	Nc1ccc(C2C3[CH]CCC32)cc1 + hydrogen atom, [H]	401.9
C-H	Nc1ccc(C2C3C[CH]CC32)cc1 + hydrogen atom, [H]	410.3
C-N	amino radical, [NH2] + [c]1ccc(C2C3CCCC32)cc1	433.7
C-H	Nc1ccc(C2[C]3CCCC32)cc1 + hydrogen atom, [H]	456.3
C-C	Nc1cc[c]cc1 + [CH]1C2CCCC12	467.7
C-H	Nc1c[c]c(C2C3CCCC32)cc1 + hydrogen atom, [H]	468.1
C-H	Nc1[c]cc(C2C3CCCC32)cc1 + hydrogen atom, [H]	472.3

**O=C(O)C1C2CCCC21**

bond	radicals formed	bond dissociation enthalpy (kJ/mol)
C-H	O=C(O)C1C2[CH]CCC21 + hydrogen atom, [H]	404.4
C-H	O=C(O)C1C2C[CH]CC21 + hydrogen atom, [H]	408.1
C-C	O=[C]O + [CH]1C2CCCC12	431.9
C-H	O=C(O)[C]1C2CCCC12 + hydrogen atom, [H]	447.4
O-H	[O]C(=O)C1C2CCCC21 + hydrogen atom, [H]	457.5
C-O	O=[C]C1C2CCCC12 + hydroxyl radical, [OH]	457.7
C-H	O=C(O)C1[C]2CCCC21 + hydrogen atom, [H]	466.4